Reaction energies, computed (isolated molecules, 298.15 K, from a machine-learned potential, ±3 kJ/mol)

reaction,type,reaction enthalpy (kJ/mol)
CP(C)n1ncnc1N + ClCl (chlorine) -> CP(CCl)n1ncnc1N + Cl (hydrogen chloride),chlorination of a saturated carbon,-105.4
CP(C)n1ncnc1N + O[N+](=O)[O-] (nitric acid) -> CP(C)n1nc([N+](=O)[O-])nc1N + O (water),nitration of the aromatic ring with nitric acid,-99.5
CP(C)n1ncnc1N + ClCl (chlorine) -> CP(C)n1nc(Cl)nc1N + Cl (hydrogen chloride),chlorination of the aromatic ring,-116.9